Heats of reaction (computed, gas phase, 298.15 K, ±0.6 kcal/mol):

reaction: reaction enthalpy (kcal/mol); Gibbs energy of reaction (kcal/mol)
CN(C=CS)CN + O (water) ⇌ CN(CN)C(O)CS: -9.7; 2.5
CN(C=CS)CN + ClCl (chlorine) ⇌ NCN(C=CS)CCl + Cl (hydrogen chloride): -31.7; -31.2
COC=CN(C)CCl + Br (hydrogen bromide) ⇌ COCC(Br)N(C)CCl: -14.1; -3.4
COC=CN(C)CCl + BrBr (bromine) ⇌ COC(Br)C(Br)N(C)CCl: -28.7; -17.5